**Computed electron affinities of radicals (gas phase, 298.15 K, from a machine-learned potential, ±0.5 kcal/mol)**

radical	anion	electron affinity (kcal/mol)
C#C[CH]C(=O)NCO	C#C[CH-]C(=O)NCO	50.9
C#CCC(=O)NC[O]	C#CCC(=O)NC[O-]	60.4
C#CCC(=O)[N]CO	C#CCC(=O)[N-]CO	74.4
[C]#CCC(=O)NCO	[C-]#CCC(=O)NCO	83.0